## Calculated bond dissociation enthalpies (isolated molecules, 298.15 K, machine-learned potential, ±0.5 kcal/mol)

### O=C(O)c1ccc([N+](=O)[O-])[nH]1

| bond | radicals formed | bond dissociation enthalpy (kcal/mol) |
| --- | --- | --- |
| C-O | O=[C]c1ccc([N+](=O)[O-])[nH]1 + hydroxyl radical ([OH]) | 110.7 |
| C-C | O=[C]O + O=[N+]([O-])c1cc[c][nH]1 | 115.0 |
| O-H | [O]C(=O)c1ccc([N+](=O)[O-])[nH]1 + hydrogen atom ([H]) | 112.5 |
| C-H | O=C(O)c1[c]cc([N+](=O)[O-])[nH]1 + hydrogen atom ([H]) | 120.9 |
| C-H | O=C(O)c1c[c]c([N+](=O)[O-])[nH]1 + hydrogen atom ([H]) | 121.9 |
| N-H | O=C(O)C1=CC=C([N+](=O)[O-])[N]1 + hydrogen atom ([H]) | 104.2 |
| C-N | O=C(O)c1cc[c][nH]1 + O=[N+][O-] | 78.3 |

### O=[N+]([O-])c1ccc(Cl)[nH]1

| bond | radicals formed | bond dissociation enthalpy (kcal/mol) |
| --- | --- | --- |
| C-Cl | O=[N+]([O-])c1cc[c][nH]1 + chlorine atom ([Cl]) | 101.0 |
| C-H | O=[N+]([O-])c1[c]cc(Cl)[nH]1 + hydrogen atom ([H]) | 121.8 |
| C-H | O=[N+]([O-])c1c[c]c(Cl)[nH]1 + hydrogen atom ([H]) | 121.4 |
| N-H | O=[N+]([O-])C1=CC=C(Cl)[N]1 + hydrogen atom ([H]) | 94.2 |
| C-N | O=[N+][O-] + Clc1cc[c][nH]1 | 80.5 |

### O=[N+]([O-])c1ccc([N+](=O)[O-])[nH]1

| bond | radicals formed | bond dissociation enthalpy (kcal/mol) |
| --- | --- | --- |
| C-H | O=[N+]([O-])c1[c]cc([N+](=O)[O-])[nH]1 + hydrogen atom ([H]) | 122.3 |
| N-H | O=[N+]([O-])C1=CC=C([N+](=O)[O-])[N]1 + hydrogen atom ([H]) | 103.3 |
| C-N | O=[N+][O-] + O=[N+]([O-])c1cc[c][nH]1 | 76.9 |

### OCc1ccc(C(F)(F)F)[nH]1

| bond | radicals formed | bond dissociation enthalpy (kcal/mol) |
| --- | --- | --- |
| C-O | hydroxyl radical ([OH]) + [CH2]c1ccc(C(F)(F)F)[nH]1 | 79.7 |
| C-C | [CH2]O + FC(F)(F)c1cc[c][nH]1 | 107.9 |
| C-C | OCc1cc[c][nH]1 + F[C](F)F | 116.7 |
| C-F | OCc1ccc([C](F)F)[nH]1 + fluorine atom ([F]) | 118.9 |
| O-H | [O]Cc1ccc(C(F)(F)F)[nH]1 + hydrogen atom ([H]) | 105.2 |
| C-H | O[CH]c1ccc(C(F)(F)F)[nH]1 + hydrogen atom ([H]) | 83.1 |
| C-H | OCc1[c]cc(C(F)(F)F)[nH]1 + hydrogen atom ([H]) | 119.6 |
| C-H | OCc1c[c]c(C(F)(F)F)[nH]1 + hydrogen atom ([H]) | 120.1 |
| N-H | OCC1=CC=C(C(F)(F)F)[N]1 + hydrogen atom ([H]) | 93.4 |

### OCc1ccc(C2CC2)[nH]1

| bond | radicals formed | bond dissociation enthalpy (kcal/mol) |
| --- | --- | --- |
| C-O | hydroxyl radical ([OH]) + [CH2]c1ccc(C2CC2)[nH]1 | 79.4 |
| C-C | [CH2]O + [c]1ccc(C2CC2)[nH]1 | 107.9 |
| C-C | OCc1cc[c][nH]1 + [CH]1CC1 | 119.9 |
| O-H | [O]Cc1ccc(C2CC2)[nH]1 + hydrogen atom ([H]) | 105.4 |
| C-H | O[CH]c1ccc(C2CC2)[nH]1 + hydrogen atom ([H]) | 83.8 |
| C-H | OCc1[c]cc(C2CC2)[nH]1 + hydrogen atom ([H]) | 119.1 |
| C-H | OCc1c[c]c(C2CC2)[nH]1 + hydrogen atom ([H]) | 119.3 |
| C-H | OCc1ccc([C]2CC2)[nH]1 + hydrogen atom ([H]) | 95.8 |
| C-H | OCc1ccc(C2[CH]C2)[nH]1 + hydrogen atom ([H]) | 108.7 |
| N-H | OCC1=CC=C(C2CC2)[N]1 + hydrogen atom ([H]) | 87.4 |

### OCc1ccc(O)[nH]1

| bond | radicals formed | bond dissociation enthalpy (kcal/mol) |
| --- | --- | --- |
| C-O | hydroxyl radical ([OH]) + [CH2]c1ccc(O)[nH]1 | 78.9 |
| C-C | [CH2]O + Oc1cc[c][nH]1 | 108.8 |
| C-O | OCc1cc[c][nH]1 + hydroxyl radical ([OH]) | 115.6 |
| O-H | [O]Cc1ccc(O)[nH]1 + hydrogen atom ([H]) | 105.8 |
| C-H | O[CH]c1ccc(O)[nH]1 + hydrogen atom ([H]) | 83.9 |
| C-H | OCc1[c]cc(O)[nH]1 + hydrogen atom ([H]) | 119.2 |
| C-H | OCc1c[c]c(O)[nH]1 + hydrogen atom ([H]) | 120.3 |
| O-H | [O]c1ccc(CO)[nH]1 + hydrogen atom ([H]) | 68.0 |
| N-H | OCC1=CC=C(O)[N]1 + hydrogen atom ([H]) | 78.3 |